Reaction enthalpies from bond strengths (computed, gas phase, 298.15 K, bond dissociation enthalpies in kJ/mol, from a machine-learned potential, ±2 kJ/mol)

N#CCC=CC(=O)CCN + hydrogen fluoride (F) -> NCCC(=O)C=CF + acetonitrile (CC#N); broken C-C in N#CCC=CC(=O)CCN 392, F-H in hydrogen fluoride (F) 570; formed C-F in NCCC(=O)C=CF 517, C-H in acetonitrile (CC#N) 403; ΔH 962 - 920 = 42 kJ/mol